Enthalpies of homolysis of C=COC(=O)CS(C)=O, computed (gas phase, 298.15 K, machine-learned potential, ±2 kJ/mol):

| bond | radicals formed | enthalpy of homolysis (kJ/mol) |
| --- | --- | --- |
| C-H | [CH]=COC(=O)CS(C)=O + hydrogen atom ([H]) | 478 |
| C-H | C=[C]OC(=O)CS(C)=O + hydrogen atom ([H]) | 474 |
| C-H | [CH2]S(=O)CC(=O)OC=C + hydrogen atom ([H]) | 427 |
| C-O | vinyl radical ([CH]=C) + CS(=O)CC([O])=O | 426 |
| C-H | C=COC(=O)[CH]S(C)=O + hydrogen atom ([H]) | 394 |
| C-C | C=CO[C]=O + [CH2]S(C)=O | 380 |
| C-O | C=C[O] + CS(=O)C[C]=O | 317 |
| C-S | C=COC(=O)C[S]=O + methyl radical ([CH3]) | 232 |
| C-S | [CH2]C(=O)OC=C + C[S]=O | 198 |